**Computed enthalpies of isomers (gas phase, 298.15 K)**

**C13H18O2 (±1 kJ/mol)**

isomer,ΔH relative to the lowest isomer listed (kJ/mol)
COc1ccc([C@@H]2CC[C@H](CO)C2)cc1,0
COc1ccc([C@@H]2CC[C@@H](CO)C2)cc1,1

**C12H11F3S2 (±3 kJ/mol)**

isomer,ΔH relative to the lowest isomer listed (kJ/mol)
C=C[C@@H](S)S/C=C/c1ccc(C(F)(F)F)cc1,0
CC#CCSSCc1ccc(C(F)(F)F)cc1,21

**C6H14N2O (±1.7 kJ/mol)**

isomer,ΔH relative to the lowest isomer listed (kJ/mol)
CC[C@@H](CN)CC(N)=O,0
CCCNC(=O)[C@@H](C)N,6
CCCC(=O)N(C)CN,43
NC(N)(O)CC1CCC1,101
CO[C@@H]1CCCCNN1,217

**C14H18FN3O4S (±4 kJ/mol)**

isomer,ΔH relative to the lowest isomer listed (kJ/mol)
COC(=O)[C@@H]1[C@H](/C=C(/F)C(N)=O)S[C@H](Cc2ccn[nH]2)O[C@@H]1C,0
CCS[C@]1([C@@H](O)c2c(C=O)nnnc2C(=O)O)CC[C@H](F)CC1,124